Computed conformers of O=CCS(=O)(=O)NCO (gas phase, atoms numbered as in the SMILES, hydrogens last, machine-learned potential, ±0.004 eV)

conformer  shape                                                                                                                       relative energy (eV)
1          O1-C2-C3-S4 96°; C2-C3-S4-O5 30°; C3-S4-N7-C8 66°; S4-N7-C8-O9 -92°; N7-C8-O9-H16 84°; hydrogen bond O9-H···O1 1.90 Å       0.000
2          O1-C2-C3-S4 128°; C2-C3-S4-O5 -177°; C3-S4-N7-C8 -97°; S4-N7-C8-O9 -72°; N7-C8-O9-H16 67°; hydrogen bond O9-H···O5 2.23 Å   0.028
3          O1-C2-C3-S4 -111°; C2-C3-S4-O5 180°; C3-S4-N7-C8 -103°; S4-N7-C8-O9 -71°; N7-C8-O9-H16 69°; hydrogen bond O9-H···O6 2.28 Å  0.036
4          O1-C2-C3-S4 92°; C2-C3-S4-O5 -174°; C3-S4-N7-C8 -59°; S4-N7-C8-O9 109°; N7-C8-O9-H16 -52°; hydrogen bond O9-H···O1 2.00 Å   0.063

16
O=CCS(=O)(=O)NCO conformer 1, 0.000 eV
O -1.80 -1.25 0.56
C -0.72 -1.44 1.08
C 0.58 -1.42 0.32
S 1.32 0.22 0.44
O 0.89 0.73 1.70
O 2.70 0.06 0.11
N 0.68 1.15 -0.71
C -0.72 1.54 -0.74
O -1.53 0.67 -1.48
H -0.64 -1.61 2.16
H 1.30 -2.09 0.77
H 0.43 -1.66 -0.73
H 1.12 1.01 -1.61
H -0.77 2.51 -1.23
H -1.05 1.64 0.29
H -1.78 -0.07 -0.93

16
O=CCS(=O)(=O)NCO conformer 2, 0.028 eV
O 2.85 -1.27 -0.58
C 2.16 -1.11 0.39
C 1.50 0.22 0.70
S -0.24 0.05 0.98
O -0.75 1.36 1.19
O -0.42 -0.99 1.94
N -0.79 -0.53 -0.45
C -1.35 0.43 -1.39
O -2.60 0.93 -1.02
H 1.97 -1.91 1.12
H 1.67 0.92 -0.12
H 1.89 0.63 1.63
H -1.34 -1.36 -0.30
H -0.61 1.23 -1.52
H -1.48 -0.08 -2.34
H -2.47 1.46 -0.23

16
O=CCS(=O)(=O)NCO conformer 3, 0.036 eV
O 1.12 -2.20 1.20
C 1.17 -1.74 0.08
C 1.78 -0.39 -0.22
S 0.52 0.77 -0.70
O 1.16 2.01 -0.97
O -0.28 0.10 -1.69
N -0.37 0.95 0.65
C -1.66 0.27 0.74
O -2.65 0.82 -0.09
H 0.76 -2.29 -0.78
H 2.30 0.01 0.64
H 2.43 -0.45 -1.09
H -0.37 1.92 0.95
H -2.01 0.38 1.76
H -1.49 -0.78 0.52
H -2.40 0.63 -1.00

16
O=CCS(=O)(=O)NCO conformer 4, 0.063 eV
O -0.51 1.67 1.44
C -1.09 1.62 0.38
C -0.42 1.16 -0.88
S -0.64 -0.61 -1.10
O 0.16 -0.94 -2.22
O -2.05 -0.85 -1.06
N -0.03 -1.32 0.21
C 1.37 -1.18 0.60
O 1.52 -0.40 1.75
H -2.16 1.88 0.31
H 0.65 1.35 -0.83
H -0.85 1.61 -1.77
H -0.70 -1.48 0.95
H 1.78 -2.15 0.84
H 1.90 -0.78 -0.26
H 1.06 0.44 1.64